# Tautomers (calculated, gas phase, 298.15 K, ±1.4 to 4 kJ/mol)

tautomer A	tautomer B	ΔH (A to B) (kJ/mol)	ΔG (A to B) (kJ/mol)
CSc1cn[nH]n1	CSc1c[nH]nn1	16.0	16.0
CSc1cnn[nH]1	CSc1c[nH]nn1	-3.3	-3.3
CSC1=CC(F)=NC(=C(C)C)N1	CSc1cc(F)nc(C(C)C)n1	-103.7	-98.1
CSC1=NC(=C(C)C)NC(F)=C1	CSc1cc(F)nc(C(C)C)n1	-104.9	-99.0
CSc1cc(N)c2n[nH]cc2c1	CSc1cc(N)c2[nH]ncc2c1	-7.7	-7.6
CSc1cc(N)cc(OC(C)(CN=O)S(N)(=O)=O)c1N(C)CN	CSc1cc(N)cc(OC(C)(C=NO)S(N)(=O)=O)c1N(C)CN	-76.9	-75.0
CSc1cc(NO)cc(C(O)=Nc2cocn2)c1	CSc1cc(NO)cc(C(=O)Nc2cocn2)c1	-28.3	-29.6
CSC1=C(SC)C(C(C)C)=CC(=S)C1	CSc1cc(S)cc(C(C)C)c1SC	-93.9	-96.4
CSC1=C(SC)C(=C(C)C)C=C(S)C1	CSc1cc(S)cc(C(C)C)c1SC	-117.3	-113.2
CSC1=CC(=S)CC(C(C)C)=C1SC	CSc1cc(S)cc(C(C)C)c1SC	-96.5	-97.4
CSC1=C(SC)C(=C(C)C)CC(S)=C1	CSc1cc(S)cc(C(C)C)c1SC	-114.6	-111.2
C=C(O)Nc1ccc2cc(SC)ncc2c1C	CSc1cc2ccc(NC(C)=O)c(C)c2cn1	-96.4	-97.0
CSc1cc2ccc(N=C(C)O)c(C)c2cn1	CSc1cc2ccc(NC(C)=O)c(C)c2cn1	-33.7	-34.8
CSC1=CCC(C(O)=Nc2cccnc2)C2=CC(=S)C(=NN)C=C12	CSc1ccc(C(=O)Nc2cccnc2)c2cc(S)c(NN)cc12	-140.1	-143.4
CSc1ccc(C(O)=Nc2cccnc2)c2cc(S)c(NN)cc12	CSc1ccc(C(=O)Nc2cccnc2)c2cc(S)c(NN)cc12	-46.8	-47.1
CSC1=c2cc(N=N)c(S)cc2=C(C(O)=Nc2cccnc2)CC1	CSc1ccc(C(=O)Nc2cccnc2)c2cc(S)c(NN)cc12	-205.1	-203.6
CSC1=CCC(C(O)=Nc2cccnc2)C2=C1C=C(N=N)C(=S)C2	CSc1ccc(C(=O)Nc2cccnc2)c2cc(S)c(NN)cc12	-245.8	-247.9
CSc1ccc(N=O)c(C(=O)C2N=CNN2CN)c1Br	CSc1ccc(NO)c(C(=O)c2ncnn2CN)c1Br	-197.6	-195.2
CSC1=C(Br)C(=C(O)c2ncnn2CN)C(N=O)C=C1	CSc1ccc(NO)c(C(=O)c2ncnn2CN)c1Br	-162.7	-161.1
CSC1=C(Br)C(=C(O)c2ncnn2CN)C(=NO)C=C1	CSc1ccc(NO)c(C(=O)c2ncnn2CN)c1Br	-53.7	-54.0
CSC1=C(Br)C(C(=O)c2ncnn2CN)C(N=O)C=C1	CSc1ccc(NO)c(C(=O)c2ncnn2CN)c1Br	-141.5	-137.0
CSc1ccc(SCC(C)(CN=C(O)C2N=CN=N2)CNO)nc1	CSc1ccc(SCC(C)(CNO)CNC(=O)c2nc[nH]n2)nc1	-203.1	-202.6
CSc1ccc(SCC(C)(CN=C(O)c2ncn[nH]2)CNO)nc1	CSc1ccc(SCC(C)(CNO)CNC(=O)c2nc[nH]n2)nc1	-45.7	-45.9
CSc1ccc(SCC(C)(CNO)CNC(O)=C2N=CN=N2)nc1	CSc1ccc(SCC(C)(CNO)CNC(=O)c2nc[nH]n2)nc1	-81.4	-82.7
CSc1ccc(SCC(C)(CN=C(O)c2nnc[nH]2)CNO)nc1	CSc1ccc(SCC(C)(CNO)CNC(=O)c2nc[nH]n2)nc1	-63.8	-60.9
CSc1cccc(C#CC2C(=O)C(S(N)(=O)=O)=CC=C2N)c1	CSc1cccc(C#Cc2c(N)ccc(S(N)(=O)=O)c2O)c1	-108.0	-106.3
CSc1cccc(C#CC2C(=N)C=CC(S(N)(=O)=O)C2=O)c1	CSc1cccc(C#Cc2c(N)ccc(S(N)(=O)=O)c2O)c1	-124.2	-123.1
CSc1cccc(C#CC2=C(N)C=CC(S(N)(=O)=O)C2=O)c1	CSc1cccc(C#Cc2c(N)ccc(S(N)(=O)=O)c2O)c1	-63.4	-60.5
CSc1cccc(C#CC2=C(N)CC=C(S(N)(=O)=O)C2=O)c1	CSc1cccc(C#Cc2c(N)ccc(S(N)(=O)=O)c2O)c1	-62.2	-60.4
CSc1cccc(S(=O)(=O)NC2CCN(C(=N)O)C2)n1	CSc1cccc(S(=O)(=O)NC2CCN(C(N)=O)C2)n1	-60.3	-58.8